Computed geometry (gas phase, Å, at the energy minimum)

26
C9H15NO
H -3.1474 -0.5760 -1.4050
N -2.6360 -0.2293 -0.6128
H 2.0622 2.6133 -0.1373
C 1.1640 -2.4939 0.7039
H -0.1525 -1.7285 -0.8834
H 1.3778 -3.3930 0.1473
H 1.1212 0.2710 -1.7412
O -1.4343 1.1162 -1.9729
H -0.3346 -1.8308 2.2035
C -0.7019 0.9185 0.3106
C -1.6035 0.6255 -0.8715
H -0.7538 3.0266 -0.2501
H -0.9477 -3.1005 1.0489
C -0.0711 2.3100 0.2003
C 1.2198 2.1312 -0.6315
C 1.4385 0.6128 -0.7556
H -1.2756 0.7956 1.2308
H -2.6143 -0.7929 0.2166
H 0.1702 2.6604 1.2041
C 0.2488 -1.4762 0.0906
C 0.5297 -0.0162 0.3031
H 1.1111 2.5834 -1.6136
C -0.2313 -2.3162 1.2432
H 1.9818 -2.1246 1.3055
H 1.0014 0.0977 1.2863
H 2.4777 0.3161 -0.6199
SMILES: NC(=O)[C@@H]1CCC[C@@H]1C1CC1

15
C3H7NO3S
H 2.4346 0.5954 1.5773
H -1.1457 -0.5229 -2.6811
C 1.3879 0.6612 1.2954
C -1.2697 0.2581 -0.5959
N 1.0095 -0.5903 0.6453
H 1.2466 1.5270 0.6468
O 0.4150 0.6607 -2.2220
O -1.1740 -0.7781 1.7692
C -0.6331 0.1230 -1.9547
H -2.3377 0.0504 -0.6104
H 0.7922 0.7720 2.1962
O -0.6183 -2.2077 -0.2015
H 1.5253 -0.8224 -0.1918
S -0.5586 -0.9673 0.4997
H -1.0741 1.2409 -0.1725
SMILES: CNS(=O)(=O)CC=O